## Electron affinities of radicals, computed (isolated molecules, 298.15 K, ±2 kJ/mol)

radical: anion, electron affinity (kJ/mol)
[CH2]S(=O)(=O)c1nc(OC)co1: [CH2-]S(=O)(=O)c1nc(OC)co1, 265
COC([O])(CCN)c1ccncc1: COC([O-])(CCN)c1ccncc1, 307
[CH2]C(=O)OC(C)C: [CH2-]C(=O)OC(C)C, 166
[CH2]C(=O)c1cccc(C(=O)OCCC)c1: [CH2-]C(=O)c1cccc(C(=O)OCCC)c1, 217
CSc1cccc(C=CC[N]C(C)=O)c1: CSc1cccc(C=CC[N-]C(C)=O)c1, 296
[CH2]C(=O)NCC=Cc1cccc(SC)c1: [CH2-]C(=O)NCC=Cc1cccc(SC)c1, 186
CC(C[S])CCl: CC(C[S-])CCl, 223
C=C[CH]C(=O)OCc1ccccc1: C=C[CH-]C(=O)OCc1ccccc1, 180